Computed geometry (isolated molecules, Å, at the energy minimum)

22
C8H12OS
H -0.4188 2.0897 -1.6728
H -3.3341 1.9743 -0.7288
H 1.6072 -3.5538 -0.4051
C 0.5825 -1.1445 0.3251
O 3.4124 -2.8050 -0.9045
H 1.0646 0.8765 0.0974
C -2.3195 2.3552 -0.6232
C 2.3594 -2.7497 -0.3208
H -1.6684 1.0300 -2.3546
H -0.8309 2.4524 0.9770
C -1.3194 1.5179 -1.4476
H -0.1977 -1.8999 0.3295
C -1.0958 0.6291 -0.1966
H -2.2695 1.5585 1.5075
H 2.6963 -0.8127 0.5102
S 2.0047 -2.3059 2.2959
C 0.2728 0.1311 0.0858
H -1.8078 -0.1977 -0.1938
C -1.6460 1.8053 0.6517
H 3.2624 -2.7639 2.2396
C 1.9721 -1.6184 0.6002
H -2.3264 3.4318 -0.7719

Structure: O=C[C@H](S)/C=C/C1CCC1